Enthalpies of homolysis (calculated, gas phase, 298.15 K, ±0.5 kcal/mol)

OCC1CCCCc2ncnnc21:

bond: radicals formed, enthalpy of homolysis (kcal/mol)
C-O: [OH] + [CH2]C1CCCCc2ncnnc21, 97.2
C-C: [CH2]O + [CH]1CCCCc2ncnnc21, 79.8
O-H: [O]CC1CCCCc2ncnnc21 + [H], 107.1
C-H: O[CH]C1CCCCc2ncnnc21 + [H], 95.7
C-H: OC[C]1CCCCc2ncnnc21 + [H], 90.6
C-H: OCC1[CH]CCCc2ncnnc21 + [H], 98.2
C-H: OCC1C[CH]CCc2ncnnc21 + [H], 99.0
C-H: OCC1CC[CH]Cc2ncnnc21 + [H], 98.5
C-H: OCC1CCC[CH]c2ncnnc21 + [H], 90.7
C-H: OCC1CCCCc2n[c]nnc21 + [H], 110.2

OCC1CCCN1:

C-O: [OH] + [CH2]C1CCCN1, 97.0
C-C: [CH2]O + [CH]1CCCN1, 81.7
O-H: [O]CC1CCCN1 + [H], 107.1
C-H: O[CH]C1CCCN1 + [H], 93.8
C-H: OC[C]1CCCN1 + [H], 91.7
C-H: OCC1[CH]CCN1 + [H], 97.9
C-H: OCC1C[CH]CN1 + [H], 97.8
C-H: OCC1CC[CH]N1 + [H], 91.9
N-H: OCC1CCC[N]1 + [H], 92.9

OCC1CCCNC1:

C-O: [OH] + [CH2]C1CCCNC1, 93.4
C-C: [CH2]O + [CH]1CCCNC1, 86.1
O-H: [O]CC1CCCNC1 + [H], 104.9
C-H: O[CH]C1CCCNC1 + [H], 90.5
C-H: OC[C]1CCCNC1 + [H], 96.9
C-H: OCC1[CH]CCNC1 + [H], 96.3
C-H: OCC1C[CH]CNC1 + [H], 97.7
C-H: OCC1CC[CH]NC1 + [H], 90.9
N-H: OCC1CCC[N]C1 + [H], 94.3
C-H: OCC1[CH]NCCC1 + [H], 89.8

OCC1CCCNCC1:

C-O: [OH] + [CH2]C1CCCNCC1, 94.9
C-C: [CH2]O + [CH]1CCCNCC1, 83.4
O-H: [O]CC1CCCNCC1 + [H], 104.6
C-H: O[CH]C1CCCNCC1 + [H], 95.5
C-H: OC[C]1CCCNCC1 + [H], 92.8
C-H: OCC1[CH]CCNCC1 + [H], 96.5
C-H: OCC1C[CH]CNCC1 + [H], 97.2
C-H: OCC1CC[CH]NCC1 + [H], 90.2
N-H: OCC1CCC[N]CC1 + [H], 94.2
C-H: OCC1C[CH]NCCC1 + [H], 90.0
C-H: OCC1[CH]CNCCC1 + [H], 95.9

OCC1CCCOC1:

C-O: [OH] + [CH2]C1CCCOC1, 93.7
C-C: [CH2]O + [CH]1CCCOC1, 86.7
O-H: [O]CC1CCCOC1 + [H], 104.7
C-H: O[CH]C1CCCOC1 + [H], 93.2
C-H: OC[C]1CCCOC1 + [H], 98.5
C-H: OCC1[CH]CCOC1 + [H], 98.3
C-H: OCC1C[CH]COC1 + [H], 99.7
C-H: OCC1CC[CH]OC1 + [H], 95.8
C-H: OCC1[CH]OCCC1 + [H], 96.2

OCC1CCCS1:

C-O: [OH] + [CH2]C1CCCS1, 95.4
C-C: [CH2]O + [CH]1CCCS1, 80.4
O-H: [O]CC1CCCS1 + [H], 106.2
C-H: O[CH]C1CCCS1 + [H], 94.4
C-H: OC[C]1CCCS1 + [H], 92.1
C-H: OCC1[CH]CCS1 + [H], 99.1
C-H: OCC1C[CH]CS1 + [H], 98.4
C-H: OCC1CC[CH]S1 + [H], 92.1